## Geometry (computed, gas phase, Å, at the energy minimum)

### COc1ccc(/C=C/C=C/C=C\N(C)C)cc1, C15H19NO

36
COc1ccc(/C=C/C=C/C=C\N(C)C)cc1
C 3.784 -1.290 -5.607
O -1.893 1.510 5.958
C -0.633 0.914 4.083
C 1.591 -1.275 -4.642
C -0.458 -0.336 -1.638
C 3.560 -1.422 -3.190
C 0.658 -0.615 -2.352
H 4.075 -0.234 -5.654
C -2.871 0.881 2.466
H -3.754 0.869 1.839
C 0.620 -0.919 -3.763
H 3.266 -1.544 -6.529
H -1.422 -0.356 -2.137
H 4.687 -1.895 -5.540
H 3.008 -1.976 -2.436
H -0.364 -0.851 -4.211
H 1.603 -0.583 -1.828
C -0.514 0.602 2.744
H -3.989 1.426 4.209
H 3.638 -0.374 -2.877
C -0.448 -0.014 -0.235
H 0.231 0.928 4.733
H 0.465 0.368 2.351
C -1.635 0.580 1.897
H 4.565 -1.836 -3.250
C -1.884 1.217 4.630
C -3.010 1.199 3.816
H -2.513 0.235 -0.046
C -1.561 0.256 0.476
H -3.593 2.695 6.066
H 0.523 0.002 0.250
N 2.925 -1.576 -4.476
H -2.953 2.022 7.581
C -3.147 1.816 6.534
H -3.835 0.973 6.450
H 1.279 -1.397 -5.672

Rotational constants (GHz): 1.970, 0.106, 0.101

### COc1ccc(/C=C/C=C\C=C/N(C)C)cc1, C15H19NO

36
COc1ccc(/C=C/C=C\C=C/N(C)C)cc1
H -5.849 0.968 -0.104
C -4.866 0.751 -0.492
H 0.576 0.436 2.683
O -5.638 0.516 -2.789
H -3.947 0.908 1.433
H -7.576 0.778 -3.232
H -1.320 -0.015 -1.816
H 4.958 -0.739 2.775
C 2.847 -0.575 0.305
C -2.485 0.441 -0.057
H 0.210 -0.099 -0.348
H -3.230 0.043 -3.362
H -7.003 1.796 -1.893
C 4.148 -0.814 -0.001
H 6.357 -2.407 0.988
C -6.949 0.805 -2.347
C -2.306 0.198 -1.429
C -3.779 0.716 0.381
H 6.423 -1.734 -0.648
C 2.230 -0.134 1.535
C 6.419 -1.478 0.409
H 7.359 -0.984 0.650
H 2.176 -0.777 -0.519
H 4.682 0.858 2.045
C 0.915 0.157 1.691
C -0.097 0.141 0.662
H 2.841 -0.061 2.422
N 5.317 -0.581 0.686
H -7.298 0.059 -1.631
H -1.672 0.657 1.933
C -1.392 0.421 0.911
C 5.311 -0.028 2.018
H 4.341 -1.223 -0.985
C -3.370 0.229 -2.307
H 6.328 0.264 2.274
C -4.660 0.507 -1.844

Rotational constants (GHz): 1.846, 0.112, 0.106